Enthalpies of homolysis, calculated (isolated molecules, 298.15 K, ±0.5 kcal/mol)

O=[N+]([O-])c1ccc(C2C3C=CC32)cc1

bond	radicals formed	enthalpy of homolysis (kcal/mol)
C-N	O=[N+][O-] + [c]1ccc(C2C3C=CC32)cc1	75.0
C-H	O=[N+]([O-])c1ccc([C]2C3C=CC23)cc1 + hydrogen atom, [H]	96.0
C-H	O=[N+]([O-])c1ccc(C2C3[C]=CC32)cc1 + hydrogen atom, [H]	110.6
C-C	O=[N+]([O-])c1cc[c]cc1 + [CH]1C2C=CC12	111.3
C-H	O=[N+]([O-])c1ccc(C2[C]3C=CC32)cc1 + hydrogen atom, [H]	112.0
C-H	O=[N+]([O-])c1c[c]c(C2C3C=CC32)cc1 + hydrogen atom, [H]	113.7
C-H	O=[N+]([O-])c1[c]cc(C2C3C=CC32)cc1 + hydrogen atom, [H]	115.5

OCC1C2C=CC21

bond	radicals formed	enthalpy of homolysis (kcal/mol)
C-O	hydroxyl radical, [OH] + [CH2]C1C2C=CC12	90.6
C-H	O[CH]C1C2C=CC12 + hydrogen atom, [H]	92.8
C-C	[CH2]O + [CH]1C2C=CC12	93.5
C-H	OC[C]1C2C=CC12 + hydrogen atom, [H]	105.1
O-H	[O]CC1C2C=CC21 + hydrogen atom, [H]	105.7
C-H	OCC1C2[C]=CC21 + hydrogen atom, [H]	110.2
C-H	OCC1[C]2C=CC21 + hydrogen atom, [H]	112.0